Bond dissociation enthalpy by substituent (computed, isolated molecules, 298.15 K, machine-learned potential, ±2 kJ/mol)

substituent	molecule	product	bond dissociation enthalpy (kJ/mol)
formyl	O=Cc1ccc(O)cc1	O=Cc1[c]cc(O)cc1 + [H]	474.5
carboxy	O=C(O)c1ccc(O)cc1	O=C(O)c1[c]cc(O)cc1 + [H]	476.5
tert-butyl	CC(C)(C)c1ccc(O)cc1	CC(C)(C)c1[c]cc(O)cc1 + [H]	465.8
nitro	O=[N+]([O-])c1ccc(O)cc1	O=[N+]([O-])c1[c]cc(O)cc1 + [H]	483.7
trifluoromethyl	Oc1ccc(C(F)(F)F)cc1	Oc1c[c]c(C(F)(F)F)cc1 + [H]	477.7
amino	Nc1ccc(O)cc1	Nc1[c]cc(O)cc1 + [H]	473.4
hydroxy	Oc1ccc(O)cc1	Oc1[c]cc(O)cc1 + [H]	473.7
cyano	N#Cc1ccc(O)cc1	N#Cc1[c]cc(O)cc1 + [H]	479.1
isopropyl	CC(C)c1ccc(O)cc1	CC(C)c1[c]cc(O)cc1 + [H]	468.6
ethynyl	C#Cc1ccc(O)cc1	C#Cc1[c]cc(O)cc1 + [H]	476.8
carbamoyl	NC(=O)c1ccc(O)cc1	NC(=O)c1[c]cc(O)cc1 + [H]	463.6
cyclopropyl	Oc1ccc(C2CC2)cc1	Oc1c[c]c(C2CC2)cc1 + [H]	469.0
2-hydroxyethyl	OCCc1ccc(O)cc1	OCCc1[c]cc(O)cc1 + [H]	470.9
fluoro	Oc1ccc(F)cc1	Oc1c[c]c(F)cc1 + [H]	481.8
bromo	Oc1ccc(Br)cc1	Oc1c[c]c(Br)cc1 + [H]	477.1
vinyl	C=Cc1ccc(O)cc1	C=Cc1[c]cc(O)cc1 + [H]	469.5
benzyl	Oc1ccc(Cc2ccccc2)cc1	Oc1c[c]c(Cc2ccccc2)cc1 + [H]	471.1
hydroxymethyl	OCc1ccc(O)cc1	OCc1[c]cc(O)cc1 + [H]	471.6
ethyl	CCc1ccc(O)cc1	CCc1[c]cc(O)cc1 + [H]	470.7
acetoxy	CC(=O)Oc1ccc(O)cc1	CC(=O)Oc1[c]cc(O)cc1 + [H]	476.0

substituent	molecule	product	bond dissociation enthalpy (kJ/mol)
ethynyl	C#CC(O)NC(=O)c1ccccc1	C#CC(O)[N]C(=O)c1ccccc1 + [H]	459.5
isopropyl	CC(C)C(O)NC(=O)c1ccccc1	CC(C)C(O)[N]C(=O)c1ccccc1 + [H]	447.0
H	O=C(NCO)c1ccccc1	O=C([N]CO)c1ccccc1 + [H]	449.3
ethyl	CCC(O)NC(=O)c1ccccc1	CCC(O)[N]C(=O)c1ccccc1 + [H]	450.7
acetoxy	CC(=O)OC(O)NC(=O)c1ccccc1	CC(=O)OC(O)[N]C(=O)c1ccccc1 + [H]	461.3
aminomethyl	NCC(O)NC(=O)c1ccccc1	NCC(O)[N]C(=O)c1ccccc1 + [H]	460.0
cyano	N#CC(O)NC(=O)c1ccccc1	N#CC(O)[N]C(=O)c1ccccc1 + [H]	459.9
mercapto	O=C(NC(O)S)c1ccccc1	O=C([N]C(O)S)c1ccccc1 + [H]	438.7
methoxycarbonyl	COC(=O)C(O)NC(=O)c1ccccc1	COC(=O)C(O)[N]C(=O)c1ccccc1 + [H]	444.7
fluoro	O=C(NC(O)F)c1ccccc1	O=C([N]C(O)F)c1ccccc1 + [H]	459.3
nitro	O=C(NC(O)[N+](=O)[O-])c1ccccc1	O=C([N]C(O)[N+](=O)[O-])c1ccccc1 + [H]	462.6
methoxy	COC(O)NC(=O)c1ccccc1	COC(O)[N]C(=O)c1ccccc1 + [H]	466.6
dimethylamino	CN(C)C(O)NC(=O)c1ccccc1	CN(C)C(O)[N]C(=O)c1ccccc1 + [H]	451.9
chloro	O=C(NC(O)Cl)c1ccccc1	O=C([N]C(O)Cl)c1ccccc1 + [H]	453.7
carboxy	O=C(NC(O)C(=O)O)c1ccccc1	O=C([N]C(O)C(=O)O)c1ccccc1 + [H]	458.2
methyl	CC(O)NC(=O)c1ccccc1	CC(O)[N]C(=O)c1ccccc1 + [H]	454.0
carbamoyl	NC(=O)C(O)NC(=O)c1ccccc1	NC(=O)C(O)[N]C(=O)c1ccccc1 + [H]	456.7
phenyl	O=C(NC(O)c1ccccc1)c1ccccc1	O=C([N]C(O)c1ccccc1)c1ccccc1 + [H]	454.7
amino	NC(O)NC(=O)c1ccccc1	NC(O)[N]C(=O)c1ccccc1 + [H]	459.9
hydroxy	O=C(NC(O)O)c1ccccc1	O=C([N]C(O)O)c1ccccc1 + [H]	458.9

substituent	molecule	product	bond dissociation enthalpy (kJ/mol)
vinyl	C=CCNC(=O)NCSC	[CH2]C=C + CSCNC([NH])=O	318.6
H	CNC(=O)NCSC	[CH3] + CSCNC([NH])=O	375.5
cyano	CSCNC(=O)NCC#N	CSCNC([NH])=O + [CH2]C#N	337.8
dimethylamino	CSCNC(=O)NCN(C)C	CSCNC([NH])=O + [CH2]N(C)C	363.8
chloro	CSCNC(=O)NCCl	CSCNC([NH])=O + [CH2]Cl	378.5
bromo	CSCNC(=O)NCBr	CSCNC([NH])=O + [CH2]Br	385.9
acetyl	CSCNC(=O)NCC(C)=O	CSCNC([NH])=O + [CH2]C(C)=O	363.9
carboxy	CSCNC(=O)NCC(=O)O	CSCNC([NH])=O + [CH2]C(=O)O	366.2
methylthio	CSCNC(=O)NCSC	[CH2]SC + CSCNC([NH])=O	352.4
methyl	CCNC(=O)NCSC	[CH2]C + CSCNC([NH])=O	380.5
mercapto	CSCNC(=O)NCS	CSCNC([NH])=O + [CH2]S	360.7
hydroxy	CSCNC(=O)NCO	CSCNC([NH])=O + [CH2]O	394.8
methoxy	COCNC(=O)NCSC	[CH2]OC + CSCNC([NH])=O	387.1
phenyl	CSCNC(=O)NCc1ccccc1	CSCNC([NH])=O + [CH2]c1ccccc1	331.4
ethynyl	C#CCNC(=O)NCSC	C#C[CH2] + CSCNC([NH])=O	324.6
hydroxymethyl	CSCNC(=O)NCCO	CSCNC([NH])=O + [CH2]CO	391.5
acetamido	CSCNC(=O)NCNC(C)=O	CSCNC([NH])=O + [CH2]NC(C)=O	377.7
isopropyl	CSCNC(=O)NCC(C)C	CSCNC([NH])=O + [CH2]C(C)C	384.6
methylsulfonyl	CSCNC(=O)NCS(C)(=O)=O	CSCNC([NH])=O + [CH2]S(C)(=O)=O	399.4
trifluoromethyl	CSCNC(=O)NCC(F)(F)F	CSCNC([NH])=O + [CH2]C(F)(F)F	387.2